Electron affinities of radicals (computed, gas phase, 298.15 K, machine-learned potential, ±3 kJ/mol):

| radical | anion | electron affinity (kJ/mol) |
| --- | --- | --- |
| COc1ccc(-c2ccc([CH]C#N)[nH]2)cc1 | COc1ccc(-c2ccc([CH-]C#N)[nH]2)cc1 | 164.8 |
| COc1ccc(C2=CC=C(CC#N)[N]2)cc1 | COc1ccc(-c2ccc(CC#N)[n-]2)cc1 | 243.8 |